Bond lengths and angles (calculated, isolated molecules, atoms numbered as in the SMILES, hydrogens last)

COc1[nH]cnc1CC[Si@](C)(CS)c1ccccc1:

bond: length (Å)
C1-O2: 1.422
O2-C3: 1.347
C3:N4: 1.372
N4:C5: 1.362
C5:N6: 1.304
N6:C7: 1.392
C7-C8: 1.496
C8-C9: 1.536
C9-Si10: 1.879
Si10-C11: 1.866
Si10-C12: 1.885
C12-S13: 1.816
Si10-C14: 1.874
C14:C15: 1.403
C15:C16: 1.391
C16:C17: 1.392
C17:C18: 1.390
C18:C19: 1.392
C7:C3: 1.374
C19:C14: 1.400
C1-H20: 1.091
C1-H21: 1.089
C1-H22: 1.085
N4-H23: 1.003
C5-H24: 1.076
C8-H25: 1.093
C8-H26: 1.088
C9-H27: 1.093
C9-H28: 1.095
C11-H29: 1.091
C11-H30: 1.090
C11-H31: 1.091
C12-H32: 1.090
C12-H33: 1.090
S13-H34: 1.338
C15-H35: 1.085
C16-H36: 1.081
C17-H37: 1.081
C18-H38: 1.081
C19-H39: 1.083

angle: value (degrees)
C1-O2-C3: 116.5
O2-C3-N4: 115.5
O2-C3-C7: 138.0
N4-C3-C7: 106.5
C3-N4-C5: 107.0
N4-C5-N6: 111.4
C5-N6-C7: 106.6
N6-C7-C8: 118.6
N6-C7-C3: 108.4
C8-C7-C3: 133.0
C7-C8-C9: 111.7
C8-C9-Si10: 115.5
C9-Si10-C11: 108.8
C9-Si10-C12: 110.2

CC(C)(C)/C=C\[C@H](F)C=O:

bond: length (Å)
C1-C2: 1.533
C2-C3: 1.533
C2-C4: 1.525
C2-C5: 1.509
C5=C6: 1.336
C6-C7: 1.496
C7-F8: 1.391
C7-C9: 1.520
C9=O10: 1.204
C1-H11: 1.089
C1-H12: 1.091
C1-H13: 1.091
C3-H14: 1.091
C3-H15: 1.090
C3-H16: 1.090
C4-H17: 1.089
C4-H18: 1.091
C4-H19: 1.091
C5-H20: 1.087
C6-H21: 1.084
C7-H22: 1.085
C9-H23: 1.104

angle: value (degrees)
C1-C2-C3: 109.0
C1-C2-C4: 109.0
C1-C2-C5: 107.4
C3-C2-C4: 108.6
C3-C2-C5: 107.2
C4-C2-C5: 115.4
C2-C5-C6: 133.2
C5-C6-C7: 129.8
C6-C7-F8: 108.4
C6-C7-C9: 110.9
F8-C7-C9: 106.7
C7-C9-O10: 123.1

CP(C)CC(=O)OC(=O)CCN:

bond: length (Å)
C1-P2: 1.833
P2-C3: 1.835
P2-C4: 1.869
C4-C5: 1.489
C5=O6: 1.201
C5-O7: 1.371
O7-C8: 1.395
C8=O9: 1.194
C8-C10: 1.502
C10-C11: 1.518
C11-N12: 1.460
C1-H13: 1.090
C1-H14: 1.090
C1-H15: 1.089
C3-H16: 1.090
C3-H17: 1.090
C3-H18: 1.089
C4-H19: 1.088
C4-H20: 1.087
C10-H21: 1.089
C10-H22: 1.090
C11-H23: 1.089
C11-H24: 1.094
N12-H25: 1.010
N12-H26: 1.012

angle: value (degrees)
C1-P2-C3: 99.6
C1-P2-C4: 100.3
C3-P2-C4: 101.4
P2-C4-C5: 113.3
C4-C5-O6: 126.0
C4-C5-O7: 110.3
O6-C5-O7: 123.5
C5-O7-C8: 121.9
O7-C8-O9: 117.0
O7-C8-C10: 117.4
O9-C8-C10: 125.4
C8-C10-C11: 111.1
C10-C11-N12: 110.3

CN(C)c1ccc(-c2cccs2)o1:

bond: length (Å)
C1-N2: 1.456
N2-C3: 1.448
N2-C4: 1.378
C4:C5: 1.364
C5:C6: 1.432
C6:C7: 1.358
C7-C8: 1.440
C8:C9: 1.372
C9:C10: 1.421
C10:C11: 1.364
C11:S12: 1.715
C7:O13: 1.376
O13:C4: 1.357
S12:C8: 1.723
C1-H14: 1.085
C1-H15: 1.087
C1-H16: 1.097
C3-H17: 1.098
C3-H18: 1.088
C3-H19: 1.087
C5-H20: 1.074
C6-H21: 1.076
C9-H22: 1.078
C10-H23: 1.079
C11-H24: 1.076

angle: value (degrees)
C1-N2-C3: 113.6
C1-N2-C4: 115.6
C3-N2-C4: 113.1
N2-C4-C5: 133.1
N2-C4-O13: 116.1
C5-C4-O13: 110.8
C4-C5-C6: 105.7
C5-C6-C7: 106.9
C6-C7-C8: 134.0
C6-C7-O13: 109.7
C8-C7-O13: 116.3
C7-C8-C9: 128.1
C7-C8-S12: 120.9
C9-C8-S12: 111.0

NCCBc1cccs1:

bond: length (Å)
N1-C2: 1.466
C2-C3: 1.524
C3-B4: 1.572
B4-C5: 1.529
C5:C6: 1.383
C6:C7: 1.412
C7:C8: 1.373
C8:S9: 1.701
S9:C5: 1.726
N1-H10: 1.013
N1-H11: 1.011
C2-H12: 1.095
C2-H13: 1.090
C3-H14: 1.094
C3-H15: 1.094
B4-H16: 1.196
C6-H17: 1.080
C7-H18: 1.079
C8-H19: 1.077

angle: value (degrees)
N1-C2-C3: 107.2
C2-C3-B4: 107.6
C3-B4-C5: 124.3
B4-C5-C6: 127.9
B4-C5-S9: 122.9
C6-C5-S9: 109.3
C5-C6-C7: 114.1
C6-C7-C8: 111.9
C7-C8-S9: 111.8
C8-S9-C5: 93.1

CCOc1cnncc1C(C)(C)CC(=O)O:

bond: length (Å)
C1-C2: 1.507
C2-O3: 1.433
O3-C4: 1.347
C4:C5: 1.398
C5:N6: 1.330
N6:N7: 1.326
N7:C8: 1.334
C8:C9: 1.395
C9-C10: 1.522
C10-C11: 1.529
C10-C12: 1.534
C10-C13: 1.556
C13-C14: 1.503
C14=O15: 1.205
C14-O16: 1.349
C9:C4: 1.394
C1-H17: 1.088
C1-H18: 1.088
C1-H19: 1.089
C2-H20: 1.092
C2-H21: 1.091
C5-H22: 1.080
C8-H23: 1.080
C11-H24: 1.088
C11-H25: 1.090
C11-H26: 1.089
C12-H27: 1.087
C12-H28: 1.091
C12-H29: 1.090
C13-H30: 1.091
C13-H31: 1.084
O16-H32: 0.966

angle: value (degrees)
C1-C2-O3: 106.9
C2-O3-C4: 117.6
O3-C4-C5: 123.3
O3-C4-C9: 118.9
C5-C4-C9: 117.8
C4-C5-N6: 123.8
C5-N6-N7: 119.4
N6-N7-C8: 118.7
N7-C8-C9: 125.9
C8-C9-C10: 122.8
C8-C9-C4: 114.4
C10-C9-C4: 122.8
C9-C10-C11: 111.6
C9-C10-C12: 109.5